Bond lengths and angles of CO/C(CC=O)=N/CC(F)F (calculated, gas phase, atoms numbered as in the SMILES, hydrogens last):

bond,length (Å)
C1-O2,1.428
O2-C3,1.344
C3-C4,1.503
C4-C5,1.510
C5=O6,1.204
C3=N7,1.266
N7-C8,1.444
C8-C9,1.507
C9-F10,1.364
C9-F11,1.358
C1-H12,1.084
C1-H13,1.087
C1-H14,1.087
C4-H15,1.091
C4-H16,1.090
C5-H17,1.103
C8-H18,1.093
C8-H19,1.089
C9-H20,1.088

angle,value (degrees)
C1-O2-C3,115.6
O2-C3-C4,110.0
O2-C3-N7,120.9
C4-C3-N7,129.0
C3-C4-C5,113.2
C4-C5-O6,124.5
C3-N7-C8,119.1
N7-C8-C9,109.6
C8-C9-F10,109.8
C8-C9-F11,109.7
F10-C9-F11,106.9